Effects of one substituent, computed (gas phase, 298.15 K, ±2 kJ/mol)

**Bond dissociation enthalpy**

| substituent | molecule | product | bond dissociation enthalpy (kJ/mol) |
| --- | --- | --- | --- |
| dihydroxyboryl | CS(=O)(=O)c1ccc(B(O)O)[nH]1 | CS(=O)(=O)c1c[c]c(B(O)O)[nH]1 + [H] | 495.2 |
| tert-butyl | CC(C)(C)c1ccc(S(C)(=O)=O)[nH]1 | CC(C)(C)c1[c]cc(S(C)(=O)=O)[nH]1 + [H] | 498.8 |
| isopropyl | CC(C)c1ccc(S(C)(=O)=O)[nH]1 | CC(C)c1[c]cc(S(C)(=O)=O)[nH]1 + [H] | 499.3 |
| phenyl | CS(=O)(=O)c1ccc(-c2ccccc2)[nH]1 | CS(=O)(=O)c1c[c]c(-c2ccccc2)[nH]1 + [H] | 499.6 |
| ethyl | CCc1ccc(S(C)(=O)=O)[nH]1 | CCc1[c]cc(S(C)(=O)=O)[nH]1 + [H] | 499.8 |
| aminomethyl | CS(=O)(=O)c1ccc(CN)[nH]1 | CS(=O)(=O)c1c[c]c(CN)[nH]1 + [H] | 500.3 |
| hydroxymethyl | CS(=O)(=O)c1ccc(CO)[nH]1 | CS(=O)(=O)c1c[c]c(CO)[nH]1 + [H] | 500.6 |
| H | CS(=O)(=O)c1ccc[nH]1 | CS(=O)(=O)c1c[c]c[nH]1 + [H] | 501.1 |
| vinyl | C=Cc1ccc(S(C)(=O)=O)[nH]1 | C=Cc1[c]cc(S(C)(=O)=O)[nH]1 + [H] | 501.1 |
| methoxycarbonyl | COC(=O)c1ccc(S(C)(=O)=O)[nH]1 | COC(=O)c1[c]cc(S(C)(=O)=O)[nH]1 + [H] | 504.1 |
| carboxy | CS(=O)(=O)c1ccc(C(=O)O)[nH]1 | CS(=O)(=O)c1c[c]c(C(=O)O)[nH]1 + [H] | 504.6 |
| trifluoromethyl | CS(=O)(=O)c1ccc(C(F)(F)F)[nH]1 | CS(=O)(=O)c1c[c]c(C(F)(F)F)[nH]1 + [H] | 505.6 |
| acetoxy | CC(=O)Oc1ccc(S(C)(=O)=O)[nH]1 | CC(=O)Oc1[c]cc(S(C)(=O)=O)[nH]1 + [H] | 506.5 |
| trifluoromethoxy | CS(=O)(=O)c1ccc(OC(F)(F)F)[nH]1 | CS(=O)(=O)c1c[c]c(OC(F)(F)F)[nH]1 + [H] | 507.8 |
| nitro | CS(=O)(=O)c1ccc([N+](=O)[O-])[nH]1 | CS(=O)(=O)c1c[c]c([N+](=O)[O-])[nH]1 + [H] | 509.9 |

| substituent | molecule | product | bond dissociation enthalpy (kJ/mol) |
| --- | --- | --- | --- |
| dimethylamino | CN(C)c1ccc(C(N)=O)cc1 | CN(C)c1c[c]c(C(N)=O)cc1 + [H] | 461.6 |
| aminomethyl | NCc1ccc(C(N)=O)cc1 | NCc1c[c]c(C(N)=O)cc1 + [H] | 461.8 |
| tert-butyl | CC(C)(C)c1ccc(C(N)=O)cc1 | CC(C)(C)c1c[c]c(C(N)=O)cc1 + [H] | 462.0 |
| isopropyl | CC(C)c1ccc(C(N)=O)cc1 | CC(C)c1c[c]c(C(N)=O)cc1 + [H] | 462.4 |
| cyclopropyl | NC(=O)c1ccc(C2CC2)cc1 | NC(=O)c1[c]cc(C2CC2)cc1 + [H] | 462.5 |
| benzyl | NC(=O)c1ccc(Cc2ccccc2)cc1 | NC(=O)c1[c]cc(Cc2ccccc2)cc1 + [H] | 462.6 |
| cyclobutyl | NC(=O)c1ccc(C2CCC2)cc1 | NC(=O)c1[c]cc(C2CCC2)cc1 + [H] | 462.6 |
| ethyl | CCc1ccc(C(N)=O)cc1 | CCc1c[c]c(C(N)=O)cc1 + [H] | 462.7 |
| acetamido | CC(=O)Nc1ccc(C(N)=O)cc1 | CC(=O)Nc1c[c]c(C(N)=O)cc1 + [H] | 462.8 |
| amino | NC(=O)c1ccc(N)cc1 | NC(=O)c1[c]cc(N)cc1 + [H] | 462.9 |
| isopropenyl | C=C(C)c1ccc(C(N)=O)cc1 | C=C(C)c1c[c]c(C(N)=O)cc1 + [H] | 463.0 |
| methoxy | COc1ccc(C(N)=O)cc1 | COc1c[c]c(C(N)=O)cc1 + [H] | 463.0 |
| phenyl | NC(=O)c1ccc(-c2ccccc2)cc1 | NC(=O)c1[c]cc(-c2ccccc2)cc1 + [H] | 463.1 |
| methylthio | CSc1ccc(C(N)=O)cc1 | CSc1c[c]c(C(N)=O)cc1 + [H] | 463.3 |
| acetyl | CC(=O)c1ccc(C(N)=O)cc1 | CC(=O)c1c[c]c(C(N)=O)cc1 + [H] | 463.4 |
| H | carbamoylbenzene, NC(=O)c1ccccc1 | NC(=O)c1[c]cccc1 + [H] | 463.5 |
| fluoromethyl | NC(=O)c1ccc(CF)cc1 | NC(=O)c1[c]cc(CF)cc1 + [H] | 463.6 |
| hydroxy | NC(=O)c1ccc(O)cc1 | NC(=O)c1[c]cc(O)cc1 + [H] | 463.6 |
| vinyl | C=Cc1ccc(C(N)=O)cc1 | C=Cc1c[c]c(C(N)=O)cc1 + [H] | 463.7 |
| mercapto | NC(=O)c1ccc(S)cc1 | NC(=O)c1[c]cc(S)cc1 + [H] | 463.9 |
| bromo | NC(=O)c1ccc(Br)cc1 | NC(=O)c1[c]cc(Br)cc1 + [H] | 464.2 |
| carbamoyl | NC(=O)c1ccc(C(N)=O)cc1 | NC(=O)c1[c]cc(C(N)=O)cc1 + [H] | 464.2 |
| ethynyl | C#Cc1ccc(C(N)=O)cc1 | C#Cc1c[c]c(C(N)=O)cc1 + [H] | 464.4 |
| chloro | NC(=O)c1ccc(Cl)cc1 | NC(=O)c1[c]cc(Cl)cc1 + [H] | 464.5 |
| acetoxy | CC(=O)Oc1ccc(C(N)=O)cc1 | CC(=O)Oc1c[c]c(C(N)=O)cc1 + [H] | 464.6 |
| fluoro | NC(=O)c1ccc(F)cc1 | NC(=O)c1[c]cc(F)cc1 + [H] | 464.9 |
| methoxycarbonyl | COC(=O)c1ccc(C(N)=O)cc1 | COC(=O)c1c[c]c(C(N)=O)cc1 + [H] | 465.2 |
| carboxy | NC(=O)c1ccc(C(=O)O)cc1 | NC(=O)c1[c]cc(C(=O)O)cc1 + [H] | 465.2 |
| methylsulfonyl | CS(=O)(=O)c1ccc(C(N)=O)cc1 | CS(=O)(=O)c1c[c]c(C(N)=O)cc1 + [H] | 466.0 |
| trifluoromethyl | NC(=O)c1ccc(C(F)(F)F)cc1 | NC(=O)c1[c]cc(C(F)(F)F)cc1 + [H] | 466.2 |
| cyano | N#Cc1ccc(C(N)=O)cc1 | N#Cc1c[c]c(C(N)=O)cc1 + [H] | 466.5 |
| nitro | NC(=O)c1ccc([N+](=O)[O-])cc1 | NC(=O)c1[c]cc([N+](=O)[O-])cc1 + [H] | 466.9 |
| methyl | Cc1ccc(C(N)=O)cc1 | Cc1c[c]c(C(N)=O)cc1 + [H] | 480.4 |
| hydroxymethyl | NC(=O)c1ccc(CO)cc1 | NC(=O)c1[c]cc(CO)cc1 + [H] | 481.1 |
| 4-nitrophenyl | NC(=O)c1ccc(-c2ccc([N+](=O)[O-])cc2)cc1 | NC(=O)c1[c]cc(-c2ccc([N+](=O)[O-])cc2)cc1 + [H] | 482.1 |
| formyl | NC(=O)c1ccc(C=O)cc1 | NC(=O)c1[c]cc(C=O)cc1 + [H] | 482.9 |

**Proton affinity**

| substituent | molecule | product | proton affinity (kJ/mol) |
| --- | --- | --- | --- |
| cyano | CCc1ccc(C#N)nc1 | CCc1ccc(C#N)[nH+]c1 | 889.9 |
| nitro | CCc1ccc([N+](=O)[O-])nc1 | CCc1ccc([N+](=O)[O-])[nH+]c1 | 890.7 |
| fluoro | CCc1ccc(F)nc1 | CCc1ccc(F)[nH+]c1 | 902.0 |
| trifluoromethyl | CCc1ccc(C(F)(F)F)nc1 | CCc1ccc(C(F)(F)F)[nH+]c1 | 904.0 |
| methylsulfonyl | CCc1ccc(S(C)(=O)=O)nc1 | CCc1ccc(S(C)(=O)=O)[nH+]c1 | 915.7 |
| chloro | CCc1ccc(Cl)nc1 | CCc1ccc(Cl)[nH+]c1 | 919.2 |
| bromo | CCc1ccc(Br)nc1 | CCc1ccc(Br)[nH+]c1 | 922.5 |
| formyl | CCc1ccc(C=O)nc1 | CCc1ccc(C=O)[nH+]c1 | 927.8 |
| carboxy | CCc1ccc(C(=O)O)nc1 | CCc1ccc(C(=O)O)[nH+]c1 | 929.1 |
| hydroxy | CCc1ccc(O)nc1 | CCc1ccc(O)[nH+]c1 | 929.2 |
| mercapto | CCc1ccc(S)nc1 | CCc1ccc(S)[nH+]c1 | 935.6 |
| carbamoyl | CCc1ccc(C(N)=O)nc1 | CCc1ccc(C(N)=O)[nH+]c1 | 936.0 |
| acetyl | CCc1ccc(C(C)=O)nc1 | CCc1ccc(C(C)=O)[nH+]c1 | 945.0 |
| H | 3-ethylpyridine, CCc1cccnc1 | CCc1ccc[nH+]c1 | 946.9 |
| ethynyl | C#Cc1ccc(CC)cn1 | C#Cc1ccc(CC)c[nH+]1 | 947.4 |
| methoxy | CCc1ccc(OC)nc1 | CCc1ccc(OC)[nH+]c1 | 948.5 |
| methylthio | CCc1ccc(SC)nc1 | CCc1ccc(SC)[nH+]c1 | 951.0 |
| acetoxy | CCc1ccc(OC(C)=O)nc1 | CCc1ccc(OC(C)=O)[nH+]c1 | 955.3 |
| vinyl | C=Cc1ccc(CC)cn1 | C=Cc1ccc(CC)c[nH+]1 | 957.6 |
| methoxycarbonyl | CCc1ccc(C(=O)OC)nc1 | CCc1ccc(C(=O)OC)[nH+]c1 | 958.7 |
| amino | CCc1ccc(N)nc1 | CCc1ccc(N)[nH+]c1 | 962.5 |
| cyclopropyl | CCc1ccc(C2CC2)nc1 | CCc1ccc(C2CC2)[nH+]c1 | 963.3 |
| ethyl | CCc1ccc(CC)nc1 | CCc1ccc(CC)[nH+]c1 | 966.3 |
| hydroxymethyl | CCc1ccc(CO)nc1 | CCc1ccc(CO)[nH+]c1 | 966.5 |
| isopropyl | CCc1ccc(C(C)C)nc1 | CCc1ccc(C(C)C)[nH+]c1 | 968.6 |
| phenyl | CCc1ccc(-c2ccccc2)nc1 | CCc1ccc(-c2ccccc2)[nH+]c1 | 970.3 |
| acetamido | CCc1ccc(NC(C)=O)nc1 | CCc1ccc(NC(C)=O)[nH+]c1 | 973.3 |
| tert-butyl | CCc1ccc(C(C)(C)C)nc1 | CCc1ccc(C(C)(C)C)[nH+]c1 | 974.5 |
| benzyl | CCc1ccc(Cc2ccccc2)nc1 | CCc1ccc(Cc2ccccc2)[nH+]c1 | 983.9 |
| dimethylamino | CCc1ccc(N(C)C)nc1 | CCc1ccc(N(C)C)[nH+]c1 | 986.9 |
| aminomethyl | CCc1ccc(CN)nc1 | CCc1ccc(CN)[nH+]c1 | 992.8 |